Computed deprotonation enthalpies (gas phase, 298.15 K, from a machine-learned potential, ±0.5 kcal/mol)

O=C(O)CNS(=O)(=O)CBr

ion formed	atom	deprotonation enthalpy (kcal/mol)
O=C(O)C[N-]S(=O)(=O)CBr	N	323.8
O=C([O-])CNS(=O)(=O)CBr	O	324.5
O=C(O)[CH-]NS(=O)(=O)CBr	C	345.2
O=C(O)CNS(=O)(=O)[CH-]Br	C	345.6

CC(=O)NC1CC(Cl)CCC1C(C)(C)C

ion formed	atom	deprotonation enthalpy (kcal/mol)
CC(=O)[N-]C1CC(Cl)CCC1C(C)(C)C	N	348.9
[CH2-]C(=O)NC1CC(Cl)CCC1C(C)(C)C	C	370.3

CSc1cccc(NC(=O)CC(C)(C)C)c1

ion formed	atom	deprotonation enthalpy (kcal/mol)
CSc1cccc([N-]C(=O)CC(C)(C)C)c1	N	344.2
CSc1cccc(NC(=O)[CH-]C(C)(C)C)c1	C	361.8

C#Cc1ccc(CO)nc1

ion formed	atom	deprotonation enthalpy (kcal/mol)
[C-]#Cc1ccc(CO)nc1	C	363.7
C#Cc1ccc(C[O-])nc1	O	365.9

O=C(O)CNOc1ccccc1

ion formed	atom	deprotonation enthalpy (kcal/mol)
O=C([O-])CNOc1ccccc1	O	333.3

COCNc1cccc(F)c1

ion formed	atom	deprotonation enthalpy (kcal/mol)
COC[N-]c1cccc(F)c1	N	356.2